Calculated positions (Å), relaxed molecules. Atoms in the order of the SMILES, hydrogens last

{"atoms": ["C", "C", "C", "O", "B", "O", "O", "H", "H", "H", "H", "H"],
 "positions": [[1.3, 1.13, -0.05], [-0.04, 0.47, -0.36], [-0.86, 1.01, -1.23], [-1.59, 1.48, -2.0], [-0.49, -0.83, 0.31], [0.37, -1.39, 1.22], [-1.71, -1.36, -0.02], [1.36, 1.37, 1.01], [1.43, 2.05, -0.62], [2.12, 0.46, -0.29], [0.07, -2.21, 1.62], [-1.95, -2.17, 0.43]]}

Bonds of each atom but hydrogen, with their lengths:
C1: C2 1.53, H8 1.09, H9 1.09, H10 1.09
C2: C1 1.53, C3 1.31, B5 1.53
C3: C2 1.31, O4 1.16
O4: C3 1.16
B5: C2 1.53, O6 1.37, O7 1.37
O6: B5 1.37, H11 0.96
O7: B5 1.37, H12 0.96

Double bonds: C2=C3, C3=O4

SMILES: CC(=C=O)B(O)O

---

{"atoms": ["C", "C", "O", "O", "C", "C", "C", "C", "C", "C", "O", "C", "C", "C", "H", "H", "H", "H", "H", "H", "H", "H", "H", "H", "H", "H"],
 "positions": [[0.45, 3.2, -2.85], [-0.03, 1.79, -2.67], [-0.58, 1.12, -3.5], [0.24, 1.37, -1.4], [-0.13, 0.08, -1.08], [0.12, -0.4, 0.14], [-0.23, -1.78, 0.44], [-0.07, -2.53, 1.57], [-0.57, -3.83, 1.26], [-1.0, -3.77, -0.02], [-0.8, -2.53, -0.54], [0.78, 0.38, 1.22], [0.33, 1.77, 1.56], [0.05, 0.64, 2.51], [0.22, 3.53, -3.86], [-0.03, 3.85, -2.12], [1.52, 3.24, -2.68], [-0.6, -0.47, -1.87], [0.36, -2.19, 2.5], [-0.61, -4.69, 1.91], [-1.46, -4.49, -0.68], [1.84, 0.19, 1.32], [1.08, 2.49, 1.83], [-0.51, 2.16, 0.99], [-0.97, 0.28, 2.57], [0.61, 0.6, 3.43]]}

Bonds of each atom but hydrogen, with their lengths:
C1: C2 1.50, H15 1.09, H16 1.09, H17 1.08
C2: C1 1.50, O3 1.20, O4 1.36
O3: C2 1.20
O4: C2 1.36, C5 1.38
C5: O4 1.38, C6 1.33, H18 1.07
C6: C5 1.33, C7 1.45, C12 1.49
C7: C6 1.45, C8 1.37, O11 1.36
C8: C7 1.37, C9 1.43, H19 1.08
C9: C8 1.43, C10 1.35, H20 1.08
C10: C9 1.35, O11 1.36, H21 1.08
O11: C7 1.36, C10 1.36
C12: C6 1.49, C13 1.50, C14 1.50, H22 1.08
C13: C12 1.50, C14 1.50, H23 1.07, H24 1.09
C14: C12 1.50, C13 1.50, H25 1.08, H26 1.08

Double bonds: C2=O3, C5=C6
Aromatic bonds: C7:C8, C7:O11, C8:C9, C9:C10, C10:O11

SMILES: CC(=O)O/C=C(/c1ccco1)C1CC1

---

{"atoms": ["N", "C", "C", "N", "C", "C", "O", "O", "H", "H", "H", "H"],
 "positions": [[-3.38, -0.63, 0.63], [-2.36, -0.8, 0.12], [-1.06, -1.0, -0.54], [-0.01, -0.33, 0.21], [0.72, 0.5, -0.41], [1.82, 1.18, 0.34], [2.56, 1.96, -0.19], [1.9, 0.86, 1.63], [-0.85, -2.07, -0.55], [-1.13, -0.65, -1.58], [0.62, 0.76, -1.46], [1.19, 0.22, 1.81]]}

Bonds of each atom but hydrogen, with their lengths:
N1: C2 1.15
C2: N1 1.15, C3 1.47
C3: C2 1.47, N4 1.45, H9 1.09, H10 1.10
N4: C3 1.45, C5 1.27
C5: N4 1.27, C6 1.49, H11 1.09
C6: C5 1.49, O7 1.20, O8 1.33
O7: C6 1.20
O8: C6 1.33, H12 0.97

Double bonds: N4=C5, C6=O7
Triple bond: N1#C2

SMILES: N#CC/N=C/C(=O)O

---

{"atoms": ["C", "O", "C", "C", "C", "O", "N", "C", "C", "C", "C", "C", "C", "N", "C", "C", "H", "H", "H", "H", "H", "H", "H", "H", "H", "H", "H", "H", "H", "H"],
 "positions": [[1.17, 0.8, 3.55], [0.24, -0.14, 3.0], [0.38, -0.39, 1.68], [-0.61, -1.44, 1.26], [-0.19, -2.83, 1.68], [0.99, -3.15, 0.95], [1.25, 0.22, 1.0], [1.39, -0.13, -0.41], [0.39, 0.59, -1.3], [-0.14, 1.83, -0.95], [-1.03, 2.48, -1.79], [-1.4, 1.89, -2.99], [-2.33, 2.55, -3.86], [-3.08, 3.09, -4.56], [-0.88, 0.65, -3.36], [0.01, 0.01, -2.51], [0.92, 0.86, 4.6], [2.19, 0.45, 3.41], [1.06, 1.77, 3.07], [-1.56, -1.21, 1.74], [-0.76, -1.41, 0.18], [0.0, -2.86, 2.75], [-0.98, -3.54, 1.44], [1.34, -3.99, 1.28], [2.39, 0.17, -0.71], [1.31, -1.2, -0.57], [0.15, 2.28, 0.0], [-1.44, 3.44, -1.51], [-1.17, 0.19, -4.29], [0.41, -0.96, -2.79]]}

Bonds of each atom but hydrogen, with their lengths:
C1: O2 1.43, H17 1.08, H18 1.09, H19 1.09
O2: C1 1.43, C3 1.35
C3: O2 1.35, C4 1.50, N7 1.26
C4: C3 1.50, C5 1.51, H20 1.09, H21 1.09
C5: C4 1.51, O6 1.42, H22 1.09, H23 1.09
O6: C5 1.42, H24 0.97
N7: C3 1.26, C8 1.46
C8: N7 1.46, C9 1.52, H25 1.09, H26 1.08
C9: C8 1.52, C10 1.39, C16 1.39
C10: C9 1.39, C11 1.39, H27 1.09
C11: C10 1.39, C12 1.39, H28 1.08
C12: C11 1.39, C13 1.43, C15 1.39
C13: C12 1.43, N14 1.16
N14: C13 1.16
C15: C12 1.39, C16 1.39, H29 1.08
C16: C9 1.39, C15 1.39, H30 1.09

Double bond: C3=N7
Triple bond: C13#N14
Aromatic bonds: C9:C10, C9:C16, C10:C11, C11:C12, C12:C15, C15:C16

SMILES: CO/C(CCO)=N/Cc1ccc(C#N)cc1

---

{"atoms": ["O", "C", "C", "C", "C", "C", "C", "F", "H", "H", "H", "H", "H", "H", "H"],
 "positions": [[1.43, 0.61, -3.71], [1.05, 0.43, -2.57], [-0.36, 0.25, -2.23], [-0.83, 0.05, -0.98], [-0.05, -0.03, 0.24], [-0.63, -0.24, 1.42], [0.1, -0.34, 2.72], [1.46, -0.18, 2.53], [1.78, 0.4, -1.75], [-1.05, 0.29, -3.07], [-1.9, -0.07, -0.86], [1.02, 0.08, 0.2], [-1.71, -0.36, 1.49], [-0.24, 0.43, 3.41], [-0.06, -1.31, 3.18]]}

Bonds of each atom but hydrogen, with their lengths:
O1: C2 1.22
C2: O1 1.22, C3 1.46, H9 1.10
C3: C2 1.46, C4 1.35, H10 1.09
C4: C3 1.35, C5 1.45, H11 1.08
C5: C4 1.45, C6 1.33, H12 1.08
C6: C5 1.33, C7 1.49, H13 1.09
C7: C6 1.49, F8 1.38, H14 1.09, H15 1.09
F8: C7 1.38

Double bonds: O1=C2, C3=C4, C5=C6

SMILES: O=C/C=C\C=C\CF

---

{"atoms": ["C", "C", "O", "C", "Br", "C", "C", "B", "O", "O", "H", "H", "H", "H", "H", "H", "H", "H", "H", "H"],
 "positions": [[-2.81, -0.02, -1.39], [-1.98, 1.08, -0.79], [-1.94, 2.19, -1.26], [-1.1, 0.78, 0.41], [-2.04, -0.33, 1.71], [0.2, 0.11, -0.03], [1.23, -0.04, 1.09], [2.61, -0.67, 0.67], [2.88, -1.2, -0.56], [3.61, -0.69, 1.59], [-2.3, -0.98, -1.34], [-3.74, -0.12, -0.83], [-3.04, 0.24, -2.42], [-0.9, 1.72, 0.92], [-0.03, -0.86, -0.47], [0.61, 0.75, -0.82], [1.42, 0.93, 1.55], [0.81, -0.66, 1.89], [2.14, -1.15, -1.17], [4.4, -1.1, 1.25]]}

Bonds of each atom but hydrogen, with their lengths:
C1: C2 1.50, H11 1.09, H12 1.09, H13 1.09
C2: C1 1.50, O3 1.21, C4 1.52
O3: C2 1.21
C4: C2 1.52, Br5 1.95, C6 1.53, H14 1.09
Br5: C4 1.95
C6: C4 1.53, C7 1.53, H15 1.09, H16 1.10
C7: C6 1.53, B8 1.57, H17 1.09, H18 1.10
B8: C7 1.57, O9 1.37, O10 1.36
O9: B8 1.37, H19 0.96
O10: B8 1.36, H20 0.95

Double bond: C2=O3

SMILES: CC(=O)[C@@H](Br)CCB(O)O

---

{"atoms": ["C", "C", "C", "C", "C", "C", "C", "C", "N", "O", "H", "H", "H", "H", "H", "H", "H", "H", "H", "H", "H", "H", "H"],
 "positions": [[0.37, 2.01, -2.49], [1.13, 1.68, -1.44], [0.57, 1.27, -0.11], [0.93, -0.17, 0.18], [-0.03, -1.24, -0.23], [-1.32, -1.18, 0.55], [-2.49, -0.95, -0.05], [-1.21, -1.39, 2.03], [2.03, -0.55, 0.71], [2.86, 0.55, 1.01], [0.82, 2.29, -3.43], [-0.71, 2.01, -2.42], [2.21, 1.69, -1.52], [-0.51, 1.37, -0.11], [0.98, 1.9, 0.68], [-0.25, -1.14, -1.3], [0.45, -2.21, -0.07], [-3.41, -0.91, 0.51], [-2.55, -0.8, -1.12], [-0.76, -2.36, 2.24], [-2.18, -1.34, 2.51], [-0.55, -0.64, 2.48], [3.62, 0.11, 1.41]]}

Bonds of each atom but hydrogen, with their lengths:
C1: C2 1.34, H11 1.08, H12 1.08
C2: C1 1.34, C3 1.50, H13 1.08
C3: C2 1.50, C4 1.51, H14 1.08, H15 1.09
C4: C3 1.51, C5 1.49, N9 1.28
C5: C4 1.49, C6 1.51, H16 1.10, H17 1.09
C6: C5 1.51, C7 1.33, C8 1.50
C7: C6 1.33, H18 1.08, H19 1.08
C8: C6 1.50, H20 1.09, H21 1.08, H22 1.10
N9: C4 1.28, O10 1.41
O10: N9 1.41, H23 0.96

Double bonds: C1=C2, C4=N9, C6=C7

SMILES: C=CC/C(CC(=C)C)=N\O

---

{"atoms": ["S", "C", "O", "C", "O", "O", "H", "H", "H", "H"],
 "positions": [[-0.96, 0.31, -2.19], [-0.71, 0.47, -0.43], [0.62, 0.75, -0.05], [0.91, -0.16, 0.99], [-0.34, -0.58, 1.48], [-1.02, -0.76, 0.2], [-0.01, -0.63, -2.34], [-1.37, 1.27, -0.07], [1.43, 0.34, 1.8], [1.47, -1.01, 0.6]]}

Bonds of each atom but hydrogen, with their lengths:
S1: C2 1.78, H7 1.34
C2: S1 1.78, O3 1.41, O6 1.42, H8 1.10
O3: C2 1.41, C4 1.41
C4: O3 1.41, O5 1.41, H9 1.08, H10 1.09
O5: C4 1.41, O6 1.46
O6: C2 1.42, O5 1.46

SMILES: S[C@@H]1OCOO1